Conformers, computed (gas phase, atoms numbered as in the SMILES, hydrogens last, ±0.4 kJ/mol):

**CC(=O)C[Si](C)(C)[C@@H]1C[C@](Cl)(C(C)=O)C[C@H]1NC(C)=O**

conformer,shape,ΔE (kJ/mol)
1,C1-C2-C4-Si5 99°; C2-C4-Si5-C6 -60°; C4-Si5-C8-C9 -180°; C9-C10-C12-C13 172°; C15-C16-N17-C18 -68°; hydrogen bond N17-H···O3 1.97 Å,0.0
2,C1-C2-C4-Si5 95°; C2-C4-Si5-C6 -70°; C4-Si5-C8-C9 -172°; C9-C10-C12-C13 71°; C15-C16-N17-C18 -127°; hydrogen bond N17-H···O3 2.17 Å,6.2
3,C1-C2-C4-Si5 -179°; C2-C4-Si5-C6 -69°; C4-Si5-C8-C9 172°; C9-C10-C12-C13 57°; C15-C16-N17-C18 -140°,8.3
4,C1-C2-C4-Si5 -99°; C2-C4-Si5-C6 -172°; C4-Si5-C8-C9 -175°; C9-C10-C12-C13 157°; C15-C16-N17-C18 -134°,11.0

**O=[N+]([O-])[C@@H]1CCC[C@@H]1F**

conformer,shape,ΔE (kJ/mol)
1,O1-N2-C4-C5 -1°,0.0
2,O1-N2-C4-C5 -145°,3.4

**O=[N+]([O-])[C@@H]1CCC[C@H]1F**

conformer,shape,ΔE (kJ/mol)
1,O1-N2-C4-C5 69°,0.0
2,O1-N2-C4-C5 96°,1.6
3,O1-N2-C4-C5 57°,3.8

**Nc1ccc(C/N=C/[C@@H]2CO2)cc1**

conformer,shape,ΔE (kJ/mol)
1,H14-N1-C2-C3 -155°; C4-C5-C6-N7 129°; C5-C6-N7-C8 -121°; N7-C8-C9-C10 -147°,0.0
2,H14-N1-C2-C3 26°; C4-C5-C6-N7 -130°; C5-C6-N7-C8 124°; N7-C8-C9-C10 -146°,0.4
3,H14-N1-C2-C3 27°; C4-C5-C6-N7 -69°; C5-C6-N7-C8 116°; N7-C8-C9-C10 -148°,0.4
4,H14-N1-C2-C3 -156°; C4-C5-C6-N7 -124°; C5-C6-N7-C8 124°; N7-C8-C9-C10 -145°,0.7
5,H14-N1-C2-C3 -27°; C4-C5-C6-N7 161°; C5-C6-N7-C8 122°; N7-C8-C9-C10 -148°,1.6